## Conformers, calculated (isolated molecules, atoms numbered as in the SMILES, hydrogens last, machine-learned potential, ±0.4 kJ/mol)

### CC(=O)N/C=C/C=N\c1ccc(C)cc1

| conformer | shape | energy above the lowest (kJ/mol) |
| --- | --- | --- |
| 1 | C1-C2-N4-C5 -178°; C2-N4-C5-C6 180°; C5-C6-C7-N8 -180°; C7-N8-C9-C10 -93° | 0.0 |
| 2 | C1-C2-N4-C5 1°; C2-N4-C5-C6 179°; C5-C6-C7-N8 -179°; C7-N8-C9-C10 -72° | 5.5 |
| 3 | C1-C2-N4-C5 0°; C2-N4-C5-C6 -180°; C5-C6-C7-N8 -179°; C7-N8-C9-C10 101° | 5.8 |
| 4 | C1-C2-N4-C5 178°; C2-N4-C5-C6 1°; C5-C6-C7-N8 -179°; C7-N8-C9-C10 91° | 10.9 |
| 5 | C1-C2-N4-C5 3°; C2-N4-C5-C6 10°; C5-C6-C7-N8 -178°; C7-N8-C9-C10 -91° | 16.7 |

### CC(=O)N/C=C\C=N\c1ccc(C)cc1

| conformer | shape | energy above the lowest (kJ/mol) |
| --- | --- | --- |
| 1 | C1-C2-N4-C5 -179°; C2-N4-C5-C6 179°; C5-C6-C7-N8 2°; C7-N8-C9-C10 42°; hydrogen bond N4-H···N8 1.95 Å | 0.0 |
| 2 | C1-C2-N4-C5 -1°; C2-N4-C5-C6 180°; C5-C6-C7-N8 1°; C7-N8-C9-C10 -142°; hydrogen bond N4-H···N8 1.97 Å | 11.7 |
| 3 | C1-C2-N4-C5 179°; C2-N4-C5-C6 -180°; C5-C6-C7-N8 -179°; C7-N8-C9-C10 43° | 27.7 |
| 4 | C1-C2-N4-C5 1°; C2-N4-C5-C6 -179°; C5-C6-C7-N8 -179°; C7-N8-C9-C10 41° | 33.0 |

### CC(=O)N/C=C/C=N\c1ccccc1

| conformer | shape | energy above the lowest (kJ/mol) |
| --- | --- | --- |
| 1 | C1-C2-N4-C5 -178°; C2-N4-C5-C6 -180°; C5-C6-C7-N8 180°; C7-N8-C9-C10 115° | 0.0 |
| 2 | C1-C2-N4-C5 -179°; C2-N4-C5-C6 -179°; C5-C6-C7-N8 -179°; C7-N8-C9-C10 93° | 0.2 |
| 3 | C1-C2-N4-C5 0°; C2-N4-C5-C6 -180°; C5-C6-C7-N8 -179°; C7-N8-C9-C10 107° | 6.0 |
| 4 | C1-C2-N4-C5 0°; C2-N4-C5-C6 180°; C5-C6-C7-N8 180°; C7-N8-C9-C10 91° | 6.1 |
| 5 | C1-C2-N4-C5 178°; C2-N4-C5-C6 0°; C5-C6-C7-N8 -180°; C7-N8-C9-C10 92° | 11.1 |

### CC(=O)N/C=C\C=N/c1ccccc1

| conformer | shape | energy above the lowest (kJ/mol) |
| --- | --- | --- |
| 1 | C1-C2-N4-C5 -174°; C2-N4-C5-C6 -179°; C5-C6-C7-N8 -37°; C7-N8-C9-C10 129° | 0.0 |
| 2 | C1-C2-N4-C5 174°; C2-N4-C5-C6 178°; C5-C6-C7-N8 36°; C7-N8-C9-C10 56° | 0.1 |
| 3 | C1-C2-N4-C5 178°; C2-N4-C5-C6 -180°; C5-C6-C7-N8 -180°; C7-N8-C9-C10 93° | 3.2 |
| 4 | C1-C2-N4-C5 0°; C2-N4-C5-C6 180°; C5-C6-C7-N8 -180°; C7-N8-C9-C10 -92° | 9.0 |

### CC(=O)N/C=C\C=N\c1ccccc1

| conformer | shape | energy above the lowest (kJ/mol) |
| --- | --- | --- |
| 1 | C1-C2-N4-C5 -178°; C2-N4-C5-C6 -179°; C5-C6-C7-N8 -1°; C7-N8-C9-C10 -42°; hydrogen bond N4-H···N8 1.95 Å | 0.0 |
| 2 | C1-C2-N4-C5 -1°; C2-N4-C5-C6 180°; C5-C6-C7-N8 1°; C7-N8-C9-C10 -142°; hydrogen bond N4-H···N8 1.97 Å | 11.8 |
| 3 | C1-C2-N4-C5 178°; C2-N4-C5-C6 -179°; C5-C6-C7-N8 -179°; C7-N8-C9-C10 44° | 27.6 |

### CC(=O)N/C=C/C=N/c1ccncc1

| conformer | shape | energy above the lowest (kJ/mol) |
| --- | --- | --- |
| 1 | C1-C2-N4-C5 -179°; C2-N4-C5-C6 -180°; C5-C6-C7-N8 -180°; C7-N8-C9-C10 91° | 0.0 |
| 2 | C1-C2-N4-C5 0°; C2-N4-C5-C6 180°; C5-C6-C7-N8 179°; C7-N8-C9-C10 135° | 2.3 |
| 3 | C1-C2-N4-C5 178°; C2-N4-C5-C6 180°; C5-C6-C7-N8 -3°; C7-N8-C9-C10 136° | 8.2 |
| 4 | C1-C2-N4-C5 -177°; C2-N4-C5-C6 -1°; C5-C6-C7-N8 180°; C7-N8-C9-C10 92° | 10.1 |
| 5 | C1-C2-N4-C5 0°; C2-N4-C5-C6 -180°; C5-C6-C7-N8 0°; C7-N8-C9-C10 93° | 13.0 |